**Enthalpies of homolysis, calculated (gas phase, 298.15 K, some bonds left out, ±0.02 eV)**

NC(=O)CC(O)C(O)F

bond: radicals formed | enthalpy of homolysis (eV)
C-N: [NH2] (amino radical) + O=[C]CC(O)C(O)F | 4.408
C-C: N[C]=O + [CH2]C(O)C(O)F | 3.923
C-C: [CH2]C(N)=O + O[CH]C(O)F | 3.784
C-O: NC(=O)C[CH]C(O)F + [OH] (hydroxyl radical) | 4.185
C-C: NC(=O)C[CH]O + O[CH]F | 3.865
C-O: NC(=O)CC(O)[CH]F + [OH] (hydroxyl radical) | 4.636
C-F: NC(=O)CC(O)[CH]O + [F] (fluorine atom) | 5.099
N-H: [NH]C(=O)CC(O)C(O)F + [H] (hydrogen atom) | 4.949
C-H: NC(=O)[CH]C(O)C(O)F + [H] (hydrogen atom) | 4.187
C-H: NC(=O)C[C](O)C(O)F + [H] (hydrogen atom) | 4.073
O-H: NC(=O)CC([O])C(O)F + [H] (hydrogen atom) | 4.712
C-H: NC(=O)CC(O)[C](O)F + [H] (hydrogen atom) | 4.315
O-H: NC(=O)CC(O)C([O])F + [H] (hydrogen atom) | 4.654

C=CNC(C#N)C(=O)O

C-N: [CH]=C (vinyl radical) + N#CC([NH])C(=O)O | 4.425
C-N: C=C[NH] + N#C[CH]C(=O)O | 2.594
C-C: C=CN[CH]C(=O)O + [C]#N | 3.991
C-C: C=CN[CH]C#N + O=[C]O | 3.036
C-O: C=CNC([C]=O)C#N + [OH] (hydroxyl radical) | 4.796
C-H: [CH]=CNC(C#N)C(=O)O + [H] (hydrogen atom) | 4.887
C-H: C=[C]NC(C#N)C(=O)O + [H] (hydrogen atom) | 4.709
N-H: C=C[N]C(C#N)C(=O)O + [H] (hydrogen atom) | 3.753
C-H: C=CN[C](C#N)C(=O)O + [H] (hydrogen atom) | 3.168